Calculated conformers (isolated molecules, atoms numbered as in the SMILES, hydrogens last, ±0.004 eV):

**NCOC(=O)c1ccccc1**

conformer: shape, energy above the lowest (eV)
1: H12-N1-C2-O3 61°; N1-C2-O3-C4 -180°; C2-O3-C4-O5 0°; O3-C4-C6-C7 180°, 0.000
2: H12-N1-C2-O3 113°; N1-C2-O3-C4 178°; C2-O3-C4-O5 0°; O3-C4-C6-C7 -179°, 0.141

**O=C(O)[C@H]1CN[C@H]2CCC[C@@H]2C1**

1: O1-C2-O3-H13 0°; O1-C2-C4-C5 -6°; C2 on C4 axial; C8 on C7 equatorial; C10 on C11 equatorial, 0.000
2: O1-C2-O3-H13 -1°; O1-C2-C4-C5 -127°; C2 on C4 axial; C8 on C7 equatorial; C10 on C11 equatorial, 0.044
3: O1-C2-O3-H13 1°; O1-C2-C4-C5 -95°, 0.261
4: O1-C2-O3-H13 -179°; O1-C2-C4-C5 -116°; C2 on C4 axial; C8 on C7 equatorial; C10 on C11 equatorial, 0.263

**O=C(O)[C@H]1CN[C@@H]2CCC[C@@H]2C1**

1: O1-C2-O3-H13 0°; O1-C2-C4-C5 -8°; C2 on C4 equatorial; C8 on C7 equatorial; C10 on C11 axial, 0.000
2: O1-C2-O3-H13 177°; O1-C2-C4-C5 152°; C2 on C4 axial; C8 on C7 axial; C10 on C11 equatorial; hydrogen bond O3-H···N6 1.78 Å, 0.020
3: O1-C2-O3-H13 0°; O1-C2-C4-C5 0°; C2 on C4 axial; C8 on C7 axial; C10 on C11 equatorial, 0.056
4: O1-C2-O3-H13 1°; O1-C2-C4-C5 -98°; C2 on C4 equatorial; C8 on C7 equatorial; C10 on C11 axial, 0.060
5: O1-C2-O3-H13 2°; O1-C2-C4-C5 -131°; C2 on C4 axial; C8 on C7 axial; C10 on C11 equatorial, 0.088

**CN(C)CC[C@H]1CO1**

1: C1-N2-C4-C5 -74°; N2-C4-C5-C6 -62°; C4-C5-C6-C7 -144°, 0.000
2: C1-N2-C4-C5 -170°; N2-C4-C5-C6 56°; C4-C5-C6-C7 90°, 0.017
3: C1-N2-C4-C5 -68°; N2-C4-C5-C6 -173°; C4-C5-C6-C7 -146°, 0.022
4: C1-N2-C4-C5 73°; N2-C4-C5-C6 78°; C4-C5-C6-C7 -23°, 0.029
5: C1-N2-C4-C5 -173°; N2-C4-C5-C6 170°; C4-C5-C6-C7 92°, 0.038

**CO[C@H]1CCCO[C@H]1C/N=C/[C@H]1O[C@H]2C[C@@H]2CS1**

1: C1-O2-C3-C4 76°; O7-C8-C9-N10 -141°; C8-C9-N10-C11 -114°; N10-C11-C12-O13 136°; O2 on C3 equatorial; C9 on C8 axial; C11 on C12 equatorial; C15 on C14 equatorial; C15 on C16 equatorial, 0.000
2: C1-O2-C3-C4 162°; O7-C8-C9-N10 74°; C8-C9-N10-C11 123°; N10-C11-C12-O13 134°; O2 on C3 equatorial; C9 on C8 axial; C11 on C12 equatorial; C15 on C14 equatorial; C15 on C16 equatorial, 0.021
3: C1-O2-C3-C4 168°; O7-C8-C9-N10 -51°; C8-C9-N10-C11 -105°; N10-C11-C12-O13 138°; O2 on C3 equatorial; C9 on C8 axial; C11 on C12 equatorial; C15 on C14 equatorial; C15 on C16 equatorial, 0.022
4: C1-O2-C3-C4 171°; O7-C8-C9-N10 -73°; C8-C9-N10-C11 -118°; N10-C11-C12-O13 134°; O2 on C3 equatorial; C9 on C8 axial; C11 on C12 equatorial; C15 on C14 equatorial; C15 on C16 equatorial, 0.023
5: C1-O2-C3-C4 63°; O7-C8-C9-N10 77°; C8-C9-N10-C11 118°; N10-C11-C12-O13 -5°; O2 on C3 equatorial; C9 on C8 axial; C11 on C12 equatorial; C15 on C14 equatorial; C15 on C16 equatorial, 0.055

**CO[C@H]1CCCO[C@H]1C/N=C/[C@@H]1O[C@H]2C[C@@H]2CS1**

1: C1-O2-C3-C4 168°; O7-C8-C9-N10 -60°; C8-C9-N10-C11 118°; N10-C11-C12-O13 -126°, 0.000
2: C1-O2-C3-C4 162°; O7-C8-C9-N10 -145°; C8-C9-N10-C11 -120°; N10-C11-C12-O13 -126°, 0.001
3: C1-O2-C3-C4 76°; O7-C8-C9-N10 -60°; C8-C9-N10-C11 115°; N10-C11-C12-O13 -130°, 0.010
4: C1-O2-C3-C4 161°; O7-C8-C9-N10 -143°; C8-C9-N10-C11 -117°; N10-C11-C12-O13 -114°, 0.062
5: C1-O2-C3-C4 170°; O7-C8-C9-N10 -62°; C8-C9-N10-C11 -123°; N10-C11-C12-O13 -132°, 0.072